## Proton affinities (calculated, isolated molecules, 298.15 K, machine-learned potential, ±0.5 kcal/mol)

### O=C1OC([N+](=O)[O-])CC1Br

ion formed                       atom  proton affinity (kcal/mol)
O=[N+]([O-])C1CC(Br)C(=[OH+])O1  O     183.1

### O=C1OC([N+](=O)[O-])CC1C(F)(F)F

ion formed                             atom  proton affinity (kcal/mol)
O=[N+]([O-])C1CC(C(F)(F)F)C(=[OH+])O1  O     179.4
O=C1[OH+]C([N+](=O)[O-])CC1C(F)(F)F    O     164.2